**Calculated bonds broken and formed (isolated molecules, 298.15 K, bond dissociation enthalpies in kJ/mol, ±2 kJ/mol)**

c1ccc(C2CC2)c(C2CC2)c1 + ClCl → Clc1cccc(C2CC2)c1C1CC1 + Cl; broken C-H in c1ccc(C2CC2)c(C2CC2)c1 466, Cl-Cl in ClCl 242; formed C-Cl in Clc1cccc(C2CC2)c1C1CC1 395, H-Cl in Cl 431; ΔH 708 - 826 = -118 kJ/mol